## Computed bond lengths and angles (isolated molecules, atoms numbered as in the SMILES, hydrogens last)

### CC(C)C1CCCCCCC1

bond	length (Å)
C1-C2	1.526
C2-C3	1.526
C2-C4	1.543
C4-C5	1.535
C5-C6	1.537
C6-C7	1.532
C7-C8	1.524
C8-C9	1.525
C9-C10	1.532
C10-C11	1.538
C11-C4	1.534

angle	value (degrees)
C1-C2-C3	110.0
C1-C2-C4	113.4
C3-C2-C4	112.5
C2-C4-C5	110.0
C2-C4-C11	111.9
C5-C4-C11	115.3
C4-C5-C6	115.9
C5-C6-C7	115.3
C6-C7-C8	116.8
C7-C8-C9	116.7
C8-C9-C10	116.7
C9-C10-C11	115.0
C10-C11-C4	115.5

### COc1ccc2cc(C#N)oc2c1

bond	length (Å)
C1-O2	1.416
O2-C3	1.355
C3:C4	1.413
C4:C5	1.376
C5:C6	1.403
C6:C7	1.433
C7:C8	1.357
C8-C9	1.417
C9#N10	1.159
C8:O11	1.373
O11:C12	1.360
C12:C13	1.390
C13:C3	1.388
C12:C6	1.393

angle	value (degrees)
C1-O2-C3	116.9
O2-C3-C4	114.7
O2-C3-C13	123.9
C4-C3-C13	121.5
C3-C4-C5	121.4
C4-C5-C6	118.5
C5-C6-C7	135.9
C5-C6-C12	118.5
C7-C6-C12	105.6
C6-C7-C8	105.6
C7-C8-C9	130.8
C7-C8-O11	112.4
C9-C8-O11	116.8
C8-C9-N10	178.8

### NCC=C=CBr

bond	length (Å)
N1-C2	1.459
C2-C3	1.510
C3=C4	1.309
C4=C5	1.301
C5-Br6	1.898

angle	value (degrees)
N1-C2-C3	114.2
C2-C3-C4	123.5
C3-C4-C5	178.5
C4-C5-Br6	121.6

### CS/C=C/C=C\C=C/O

bond	length (Å)
C1-S2	1.795
S2-C3	1.733
C3=C4	1.346
C4-C5	1.449
C5=C6	1.351
C6-C7	1.463
C7=C8	1.341
C8-O9	1.355

angle	value (degrees)
C1-S2-C3	101.5
S2-C3-C4	127.9
C3-C4-C5	122.3
C4-C5-C6	125.1
C5-C6-C7	126.3
C6-C7-C8	125.5
C7-C8-O9	126.8